**Conformers, computed (isolated molecules, atoms numbered as in the SMILES, hydrogens last, ±0.1 kcal/mol)**

C=C[C@@H]([SiH3])O/C=C\C(=O)O:

conformer: shape | relative energy (kcal/mol)
1: C1-C2-C3-Si4 -107°; C2-C3-O5-C6 75°; C3-O5-C6-C7 -177°; C6-C7-C8-O9 1°; C7-C8-O10-H20 -180° | 0.00
2: C1-C2-C3-Si4 -108°; C2-C3-O5-C6 75°; C3-O5-C6-C7 -171°; C6-C7-C8-O9 -179°; C7-C8-O10-H20 -1° | 0.38
3: C1-C2-C3-Si4 109°; C2-C3-O5-C6 68°; C3-O5-C6-C7 -180°; C6-C7-C8-O9 -180°; C7-C8-O10-H20 -180° | 0.94
4: C1-C2-C3-Si4 109°; C2-C3-O5-C6 67°; C3-O5-C6-C7 -179°; C6-C7-C8-O9 180°; C7-C8-O10-H20 0° | 0.94
5: C1-C2-C3-Si4 105°; C2-C3-O5-C6 60°; C3-O5-C6-C7 20°; C6-C7-C8-O9 21°; C7-C8-O10-H20 -176° | 1.50

O=C(Nc1ccnc(OC(F)(F)F)c1)N[C@@H]1C[C@@H]2NCCC[C@@H]21:

1: O1-C2-N3-C4 -3°; C2-N3-C4-C5 2°; N7-C8-O9-C10 104°; C8-O9-C10-F11 70°; O1-C2-N15-C16 12°; hydrogen bond N15-H···N19 2.27 Å | 0.00
2: O1-C2-N3-C4 1°; C2-N3-C4-C5 178°; N7-C8-O9-C10 -2°; C8-O9-C10-F11 63°; O1-C2-N15-C16 9° | 0.51
3: O1-C2-N3-C4 -1°; C2-N3-C4-C5 1°; N7-C8-O9-C10 -1°; C8-O9-C10-F11 -179°; O1-C2-N15-C16 -176° | 0.60
4: O1-C2-N3-C4 1°; C2-N3-C4-C5 7°; N7-C8-O9-C10 178°; C8-O9-C10-F11 -179°; O1-C2-N15-C16 -167°; hydrogen bond N3-H···N19 1.92 Å | 1.82
5: O1-C2-N3-C4 1°; C2-N3-C4-C5 14°; N7-C8-O9-C10 -178°; C8-O9-C10-F11 -62°; O1-C2-N15-C16 -159°; hydrogen bond N3-H···N19 1.85 Å | 1.91